**Calculated bonds broken and formed (gas phase, 298.15 K, bond dissociation enthalpies in kcal/mol, from a machine-learned potential, ±0.5 kcal/mol)**

COC(=O)CCC(Br)C(F)(F)F + chlorine (ClCl) → FC(F)(F)C(Cl)Br + COC(=O)CCCl; broken C-C in COC(=O)CCC(Br)C(F)(F)F 92.0, Cl-Cl in chlorine (ClCl) 57.8; formed C-Cl in FC(F)(F)C(Cl)Br 77.1, C-Cl in COC(=O)CCCl 84.3; ΔH 149.8 - 161.4 = -11.6 kcal/mol

COC(=O)CCCBr + methane (C) → bromoethane (CCBr) + CCC(=O)OC; broken C-C in COC(=O)CCCBr 90.8, C-H in methane (C) 104.7; formed C-C in bromoethane (CCBr) 90.3, C-H in CCC(=O)OC 101.8; ΔH 195.5 - 192.1 = 3.4 kcal/mol

COCCC(C)Br + hydrogen peroxide (OO) → CC(Br)CO + COCO; broken C-C in COCCC(C)Br 85.6, O-O in hydrogen peroxide (OO) 50.1; formed C-O in CC(Br)CO 93.5, C-O in COCO 97.7; ΔH 135.7 - 191.2 = -55.5 kcal/mol

COc1ccc(C(Br)CCC=O)cc1 + bromine (BrBr) → O=CBr + COc1ccc(C(Br)CCBr)cc1; broken C-C in COc1ccc(C(Br)CCC=O)cc1 84.6, Br-Br in bromine (BrBr) 46.0; formed C-Br in O=CBr 67.7, C-Br in COc1ccc(C(Br)CCBr)cc1 71.9; ΔH 130.6 - 139.6 = -9.0 kcal/mol